# Electron affinities of radicals, calculated (isolated molecules, 298.15 K, machine-learned potential, ±2 kJ/mol)

radical: anion | electron affinity (kJ/mol)
- CC(=O)[CH]C(O)C=CF: CC(=O)[CH-]C(O)C=CF | 235.2
- [CH2]C(=O)CC(O)C=CF: [CH2-]C(=O)CC(O)C=CF | 241.2
- CC([O])C=CC#N: CC([O-])C=CC#N | 265.8
- CC(=O)CC([O])C=CF: CC(=O)CC([O-])C=CF | 271.3